## Bond strengths (calculated, isolated molecules, 298.15 K, from a machine-learned potential, ±0.5 kcal/mol)

### CCc1ccc(OC(C)=O)nc1

bond: radicals formed | bond dissociation enthalpy (kcal/mol)
C-C: methyl radical ([CH3]) + [CH2]c1ccc(OC(C)=O)nc1 | 78.1
C-O: CCc1ccc([O])nc1 + acetyl radical (C[C]=O) | 78.9
C-H: C[CH]c1ccc(OC(C)=O)nc1 + hydrogen atom ([H]) | 88.0
C-C: CCc1ccc(O[C]=O)nc1 + methyl radical ([CH3]) | 92.2
C-O: CCc1cc[c]nc1 + CC([O])=O | 98.4
C-H: [CH2]C(=O)Oc1ccc(CC)cn1 + hydrogen atom ([H]) | 98.6
C-H: [CH2]Cc1ccc(OC(C)=O)nc1 + hydrogen atom ([H]) | 101.7
C-C: ethyl radical ([CH2]C) + CC(=O)Oc1cc[c]cn1 | 103.9
C-H: CCc1[c]nc(OC(C)=O)cc1 + hydrogen atom ([H]) | 108.0
C-H: CCc1[c]cc(OC(C)=O)nc1 + hydrogen atom ([H]) | 112.4
C-H: CCc1c[c]c(OC(C)=O)nc1 + hydrogen atom ([H]) | 114.2

### CCc1ccc(OC)nc1

C-O: CCc1ccc([O])nc1 + methyl radical ([CH3]) | 71.7
C-C: methyl radical ([CH3]) + [CH2]c1ccc(OC)nc1 | 77.5
C-H: C[CH]c1ccc(OC)nc1 + hydrogen atom ([H]) | 87.7
C-H: [CH2]Oc1ccc(CC)cn1 + hydrogen atom ([H]) | 98.2
C-H: [CH2]Cc1ccc(OC)nc1 + hydrogen atom ([H]) | 101.5
C-C: ethyl radical ([CH2]C) + COc1cc[c]cn1 | 103.9
C-O: CCc1cc[c]nc1 + methoxy radical (C[O]) | 104.2
C-H: CCc1[c]nc(OC)cc1 + hydrogen atom ([H]) | 107.8
C-H: CCc1[c]cc(OC)nc1 + hydrogen atom ([H]) | 112.0
C-H: CCc1c[c]c(OC)nc1 + hydrogen atom ([H]) | 114.3